Electron affinities of radicals (calculated, gas phase, 298.15 K, from a machine-learned potential, ±0.6 kcal/mol)

radical,anion,electron affinity (kcal/mol)
N#Cc1ccc2ccc(C([O])=O)nc2c1,N#Cc1ccc2ccc(C(=O)[O-])nc2c1,91.8
N#Cc1ccc2ccc(C([NH])=O)cc2n1,N#Cc1ccc2ccc(C([NH-])=O)cc2n1,80.9
N#Cc1ccc2ccc(C[NH])nc2c1,N#Cc1ccc2ccc(C[NH-])nc2c1,39.1